Calculated conformers (isolated molecules, atoms numbered as in the SMILES, hydrogens last, from a machine-learned potential, ±0.4 kJ/mol)

C#CON[C@]1(O)C[C@@]1(Cl)/C(=N/c1cccc(C#N)c1Br)OC

conformer	shape	ΔE (kJ/mol)
1	C2-O3-N4-C5 -138°; O3-N4-C5-O6 -62°; N4-C5-O6-H25 105°; C7-C8-C10-N11 110°; C10-N11-C12-C13 112°; hydrogen bond O6-H···N11 2.00 Å	0.00
2	C2-O3-N4-C5 111°; O3-N4-C5-O6 -70°; N4-C5-O6-H25 -54°; C7-C8-C10-N11 -29°; C10-N11-C12-C13 -104°	1.46
3	C2-O3-N4-C5 111°; O3-N4-C5-O6 68°; N4-C5-O6-H25 110°; C7-C8-C10-N11 109°; C10-N11-C12-C13 109°; hydrogen bond O6-H···N11 1.93 Å	3.47
4	C2-O3-N4-C5 -127°; O3-N4-C5-O6 -55°; N4-C5-O6-H25 60°; C7-C8-C10-N11 -29°; C10-N11-C12-C13 -107°	3.49

C[C@H]1C[C@H](N)OC1=O

conformer	shape	ΔE (kJ/mol)
1	C3-C4-N5-H16 -58°	0.00
2	C3-C4-N5-H16 -174°	8.06
3	C3-C4-N5-H16 136°	17.36
4	C3-C4-N5-H16 164°	17.40
5	C3-C4-N5-H16 95°	18.16

C[C@H]1C[C@@H](N)OC1=O

conformer	shape	ΔE (kJ/mol)
1	C3-C4-N5-H16 180°	0.00
2	C3-C4-N5-H16 54°	8.64
3	C3-C4-N5-H16 177°	15.66
4	C3-C4-N5-H16 -40°	17.35
5	C3-C4-N5-H16 -133°	17.45

O[C@H](CO[C@]12CCCCC[C@H]1CCCC2)[C@H](O)c1nc(F)ns1

conformer	shape	ΔE (kJ/mol)
1	H24-O1-C2-C3 39°; O1-C2-C3-O4 -57°; C2-C3-O4-C5 164°; C3-O4-C5-C6 170°; O1-C2-C16-O17 -50°; O4 on C5 equatorial; C6 on C5 axial; C10 on C11 equatorial; hydrogen bond O1-H···O4 2.16 Å; hydrogen bond O17-H···O1 2.10 Å	0.00
2	H24-O1-C2-C3 -43°; O1-C2-C3-O4 54°; C2-C3-O4-C5 -174°; C3-O4-C5-C6 -56°; O1-C2-C16-O17 -51°; O4 on C5 equatorial; C6 on C5 axial; C10 on C11 equatorial; hydrogen bond O1-H···O4 2.13 Å; hydrogen bond O17-H···O1 2.09 Å	5.36
3	H24-O1-C2-C3 82°; O1-C2-C3-O4 -69°; C2-C3-O4-C5 168°; C3-O4-C5-C6 58°; O1-C2-C16-O17 52°; O4 on C5 axial; C6 on C5 equatorial; C10 on C11 axial; hydrogen bond O1-H···O17 2.27 Å; hydrogen bond O17-H···O4 1.88 Å	7.16
4	H24-O1-C2-C3 -42°; O1-C2-C3-O4 54°; C2-C3-O4-C5 -171°; C3-O4-C5-C6 -58°; O1-C2-C16-O17 50°; O4 on C5 axial; C6 on C5 equatorial; C10 on C11 axial; hydrogen bond O1-H···O4 2.13 Å; hydrogen bond O17-H···O1 2.10 Å	11.05
5	H24-O1-C2-C3 -44°; O1-C2-C3-O4 54°; C2-C3-O4-C5 171°; C3-O4-C5-C6 -72°; O1-C2-C16-O17 -51°; O4 on C5 axial; C6 on C5 equatorial; C10 on C11 axial; hydrogen bond O1-H···O4 2.14 Å; hydrogen bond O17-H···O1 2.08 Å	12.73

O[C@H](CO[C@]12CCCCC[C@@H]1CCCC2)[C@H](O)c1nc(F)ns1

conformer	shape	ΔE (kJ/mol)
1	H24-O1-C2-C3 27°; O1-C2-C3-O4 -47°; C2-C3-O4-C5 169°; C3-O4-C5-C6 -62°; O1-C2-C16-O17 -178°; O4 on C5 axial; C6 on C5 equatorial; C10 on C11 equatorial; hydrogen bond O1-H···O4 2.06 Å; hydrogen bond O17-H···N19 2.08 Å	0.00
2	H24-O1-C2-C3 -40°; O1-C2-C3-O4 52°; C2-C3-O4-C5 -178°; C3-O4-C5-C6 -62°; O1-C2-C16-O17 48°; O4 on C5 axial; C6 on C5 equatorial; C10 on C11 equatorial; hydrogen bond O1-H···O4 2.10 Å; hydrogen bond O17-H···O1 2.07 Å	3.26
3	H24-O1-C2-C3 -39°; O1-C2-C3-O4 54°; C2-C3-O4-C5 -171°; C3-O4-C5-C6 -58°; O1-C2-C16-O17 -178°; hydrogen bond O1-H···O4 2.13 Å; hydrogen bond O17-H···N19 2.12 Å	22.18
4	H24-O1-C2-C3 69°; O1-C2-C3-O4 103°; C2-C3-O4-C5 178°; C3-O4-C5-C6 -60°; O1-C2-C16-O17 -166°; O4 on C5 axial; C6 on C5 equatorial; C10 on C11 equatorial; hydrogen bond O1-H···N19 2.15 Å	25.08
5	H24-O1-C2-C3 79°; O1-C2-C3-O4 -75°; C2-C3-O4-C5 153°; C3-O4-C5-C6 -60°; O1-C2-C16-O17 178°; hydrogen bond O1-H···N19 2.00 Å	26.53

CC(=O)Nc1cccc(C(=O)CC(C)C)c1

conformer	shape	ΔE (kJ/mol)
1	C1-C2-N4-C5 177°; C2-N4-C5-C6 3°; C8-C9-C10-O11 176°; C9-C10-C12-C13 -171°; C10-C12-C13-C14 -168°	0.00
2	C1-C2-N4-C5 -178°; C2-N4-C5-C6 0°; C8-C9-C10-O11 -175°; C9-C10-C12-C13 75°; C10-C12-C13-C14 -175°	1.28
3	C1-C2-N4-C5 -179°; C2-N4-C5-C6 177°; C8-C9-C10-O11 3°; C9-C10-C12-C13 173°; C10-C12-C13-C14 -71°	1.42
4	C1-C2-N4-C5 175°; C2-N4-C5-C6 -171°; C8-C9-C10-O11 -2°; C9-C10-C12-C13 -76°; C10-C12-C13-C14 -67°	1.49
5	C1-C2-N4-C5 -177°; C2-N4-C5-C6 -2°; C8-C9-C10-O11 174°; C9-C10-C12-C13 110°; C10-C12-C13-C14 -63°	3.93